Bracelet cut from copper, Cu50, computed

Root-mean-square spreads of the atoms along three axes (Å): as cut 4.8 × 4.3 × 1.1, relaxed 2.9 × 2.5 × 1.5

Energy released: 26.3 eV, error not measured


Cross cut from calcium oxide, Ca20O20

Root-mean-square spreads of the atoms along three axes (Å): as cut 3.4 × 3.0 × 2.5, relaxed 3.2 × 2.7 × 1.4

Energy released: 38.2 eV, ±2%


Cross cut from different solids and heated, 1.5 ps at each temperature

cut from: zinc sulfide, calcium oxide, lithium fluoride, potassium bromide, table salt, silicon carbide, gold, diamond, germanium, silver chloride, silicon, silver, magnesium oxide, copper
atoms: Zn10S10, Ca18O18, Li18F18, K15Br15, Na17Cl17, C6H16Si4, Au34, C10H16, Ge21H34, Ag15Cl15, H16Si10, Ag34, Mg18O18, Cu34
300 K: loses its shape without heat, loses its shape without heat, loses its shape without heat, loses its shape without heat, bends but holds, holds its shape, loses its shape without heat, holds its shape, holds its shape, loses its shape without heat, holds its shape, loses its shape without heat, loses its shape without heat, loses its shape without heat
700 K: loses its shape without heat, loses its shape without heat, loses its shape without heat, loses its shape without heat, bends but holds, holds its shape, loses its shape without heat, holds its shape, holds its shape, loses its shape without heat, holds its shape, loses its shape without heat, loses its shape without heat, loses its shape without heat
1100 K: loses its shape without heat, loses its shape without heat, loses its shape without heat, loses its shape without heat, rearranges, holds its shape, loses its shape without heat, holds its shape, holds its shape, loses its shape without heat, holds its shape, loses its shape without heat, loses its shape without heat, loses its shape without heat
1600 K: loses its shape without heat, loses its shape without heat, loses its shape without heat, loses its shape without heat, loses its order, holds its shape, loses its shape without heat, holds its shape, holds its shape, loses its shape without heat, holds its shape, loses its shape without heat, loses its shape without heat, loses its shape without heat
2200 K: loses its shape without heat, loses its shape without heat, loses its shape without heat, loses its shape without heat, loses its order, holds its shape, loses its shape without heat, holds its shape, holds its shape, loses its shape without heat, holds its shape, loses its shape without heat, loses its shape without heat, loses its shape without heat


Six-legged bug cut from silicon, H46Si38, heated, 1.5 ps at each temperature

temperature (K),bonds left from before heating,pieces,outcome
300,100%,1,holds its shape
700,100%,1,holds its shape
1100,100%,1,holds its shape
1600,100%,1,holds its shape
2200,100%,1,holds its shape